Calculated conformers (isolated molecules, atoms numbered as in the SMILES, hydrogens last, ±0.1 kcal/mol)

C[Si](C)(C)[C@H](O)[C@H](O)CO

conformer,shape,energy above the lowest (kcal/mol)
1,C1-Si2-C5-O6 -73°; Si2-C5-O6-H21 -180°; Si2-C5-C7-O8 -180°; C5-C7-O8-H23 -162°; C5-C7-C9-O10 171°; hydrogen bond O6-H···O8 2.24 Å; hydrogen bond O8-H···O10 2.12 Å,0.00
2,C1-Si2-C5-O6 -73°; Si2-C5-O6-H21 -180°; Si2-C5-C7-O8 180°; C5-C7-O8-H23 -157°; C5-C7-C9-O10 167°; hydrogen bond O6-H···O8 2.24 Å; hydrogen bond O8-H···O10 2.14 Å,0.36
3,C1-Si2-C5-O6 70°; Si2-C5-O6-H21 40°; Si2-C5-C7-O8 67°; C5-C7-O8-H23 43°; C5-C7-C9-O10 74°; hydrogen bond O8-H···O6 2.17 Å; hydrogen bond O10-H···O8 2.15 Å,1.05
4,C1-Si2-C5-O6 175°; Si2-C5-O6-H21 165°; Si2-C5-C7-O8 -84°; C5-C7-O8-H23 51°; C5-C7-C9-O10 48°,1.62
5,C1-Si2-C5-O6 62°; Si2-C5-O6-H21 70°; Si2-C5-C7-O8 -156°; C5-C7-O8-H23 -93°; C5-C7-C9-O10 77°; hydrogen bond O8-H···O10 2.12 Å; hydrogen bond O10-H···O6 1.97 Å,1.72

C[Si](C)(C)[C@H](O)[C@@H](O)CO

conformer,shape,energy above the lowest (kcal/mol)
1,C1-Si2-C5-O6 54°; Si2-C5-O6-H21 177°; Si2-C5-C7-O8 71°; C5-C7-O8-H23 24°; C5-C7-C9-O10 -61°; hydrogen bond O6-H···O10 2.06 Å; hydrogen bond O8-H···O6 2.15 Å,0.00
2,C1-Si2-C5-O6 42°; Si2-C5-O6-H21 -44°; Si2-C5-C7-O8 55°; C5-C7-O8-H23 99°; C5-C7-C9-O10 -75°; hydrogen bond O8-H···O10 2.14 Å; hydrogen bond O10-H···O6 2.03 Å,0.09
3,C1-Si2-C5-O6 -74°; Si2-C5-O6-H21 -70°; Si2-C5-C7-O8 61°; C5-C7-O8-H23 164°; C5-C7-C9-O10 -174°; hydrogen bond O8-H···O10 2.16 Å,0.91
4,C1-Si2-C5-O6 173°; Si2-C5-O6-H21 175°; Si2-C5-C7-O8 71°; C5-C7-O8-H23 36°; C5-C7-C9-O10 -51°; hydrogen bond O6-H···O10 1.97 Å; hydrogen bond O8-H···O6 2.17 Å,0.96
5,C1-Si2-C5-O6 77°; Si2-C5-O6-H21 65°; Si2-C5-C7-O8 178°; C5-C7-O8-H23 -42°; C5-C7-C9-O10 -57°; hydrogen bond O8-H···O6 2.15 Å,1.31

CC[C@H]1C[C@@H](OC)OC1=O

conformer,shape,energy above the lowest (kcal/mol)
1,C1-C2-C3-C4 72°; C4-C5-O6-C7 -180°,0.00
2,C1-C2-C3-C4 66°; C4-C5-O6-C7 -176°,0.69
3,C1-C2-C3-C4 -60°; C4-C5-O6-C7 -178°,0.72
4,C1-C2-C3-C4 -57°; C4-C5-O6-C7 -176°,1.05
5,C1-C2-C3-C4 169°; C4-C5-O6-C7 -177°,1.29

COC(=O)/C=C/C(=O)OC[Si](C)(C)C

conformer,shape,energy above the lowest (kcal/mol)
1,C1-O2-C3-O4 0°; O2-C3-C5-C6 -179°; C5-C6-C7-O8 -1°; C6-C7-O9-C10 -179°; C7-O9-C10-Si11 94°,0.00
2,C1-O2-C3-O4 0°; O2-C3-C5-C6 178°; C5-C6-C7-O8 -2°; C6-C7-O9-C10 180°; C7-O9-C10-Si11 -95°,0.01
3,C1-O2-C3-O4 0°; O2-C3-C5-C6 -179°; C5-C6-C7-O8 2°; C6-C7-O9-C10 -180°; C7-O9-C10-Si11 -176°,0.08
4,C1-O2-C3-O4 0°; O2-C3-C5-C6 0°; C5-C6-C7-O8 2°; C6-C7-O9-C10 179°; C7-O9-C10-Si11 -93°,0.62
5,C1-O2-C3-O4 0°; O2-C3-C5-C6 0°; C5-C6-C7-O8 0°; C6-C7-O9-C10 180°; C7-O9-C10-Si11 180°,0.70

C=CCCC(=O)/N=C/OC

conformer,shape,energy above the lowest (kcal/mol)
1,C1-C2-C3-C4 -119°; C2-C3-C4-C5 59°; C3-C4-C5-O6 -127°; C4-C5-N7-C8 -141°; N7-C8-O9-C10 2°,0.00
2,C1-C2-C3-C4 4°; C2-C3-C4-C5 64°; C3-C4-C5-O6 -135°; C4-C5-N7-C8 -140°; N7-C8-O9-C10 2°,0.06
3,C1-C2-C3-C4 117°; C2-C3-C4-C5 177°; C3-C4-C5-O6 -6°; C4-C5-N7-C8 -150°; N7-C8-O9-C10 2°,0.14
4,C1-C2-C3-C4 -117°; C2-C3-C4-C5 -70°; C3-C4-C5-O6 -6°; C4-C5-N7-C8 -179°; N7-C8-O9-C10 0°,0.42
5,C1-C2-C3-C4 0°; C2-C3-C4-C5 -180°; C3-C4-C5-O6 1°; C4-C5-N7-C8 179°; N7-C8-O9-C10 0°,0.64

C=CCCC(=O)/N=C\OC

conformer,shape,energy above the lowest (kcal/mol)
1,C1-C2-C3-C4 -111°; C2-C3-C4-C5 -66°; C3-C4-C5-O6 -15°; C4-C5-N7-C8 -117°; N7-C8-O9-C10 1°,0.00
2,C1-C2-C3-C4 118°; C2-C3-C4-C5 177°; C3-C4-C5-O6 -13°; C4-C5-N7-C8 -118°; N7-C8-O9-C10 1°,0.67
3,C1-C2-C3-C4 118°; C2-C3-C4-C5 71°; C3-C4-C5-O6 0°; C4-C5-N7-C8 -119°; N7-C8-O9-C10 0°,0.73
4,C1-C2-C3-C4 -118°; C2-C3-C4-C5 -69°; C3-C4-C5-O6 -11°; C4-C5-N7-C8 -92°; N7-C8-O9-C10 180°,1.06
5,C1-C2-C3-C4 -119°; C2-C3-C4-C5 -179°; C3-C4-C5-O6 1°; C4-C5-N7-C8 -94°; N7-C8-O9-C10 -176°,1.38